Calculated positions (Å), relaxed molecules. Atoms in the order of the SMILES, hydrogens last

N[C@H]([SiH3])C(=O)NCC=O

N1: at (-0.88, -0.67, -1.73)
C2: at (-1.29, 0.42, -0.83)
Si3: at (-0.78, 2.10, -1.54)
C4: at (-0.64, 0.31, 0.53)
O5: at (-1.00, 1.02, 1.46)
N6: at (0.37, -0.58, 0.63)
C7: at (1.11, -0.70, 1.85)
C8: at (2.13, -1.80, 1.74)
O9: at (2.29, -2.46, 0.75)
H10: at (-1.42, -1.51, -1.56)
H11: at (-1.03, -0.42, -2.70)
H12: at (-2.37, 0.46, -0.65)
H13: at (-1.50, 3.19, -0.84)
H14: at (-1.13, 2.10, -2.97)
H15: at (0.68, 2.27, -1.40)
H16: at (0.65, -1.10, -0.18)
H17: at (0.45, -0.91, 2.69)
H18: at (1.63, 0.23, 2.11)
H19: at (2.73, -1.96, 2.65)

O/C=C\OCC(F)(F)F

O1: at (2.27, -0.46, 1.67)
C2: at (1.02, -0.83, 2.06)
C3: at (-0.04, -0.80, 1.25)
O4: at (0.14, -0.44, -0.07)
C5: at (-0.86, 0.42, -0.54)
C6: at (-0.56, 0.74, -1.98)
F7: at (-1.49, 1.56, -2.46)
F8: at (-0.55, -0.36, -2.74)
F9: at (0.63, 1.33, -2.12)
H10: at (2.23, -0.20, 0.75)
H11: at (0.96, -1.16, 3.08)
H12: at (-1.02, -1.11, 1.56)
H13: at (-0.88, 1.36, 0.02)
H14: at (-1.85, -0.05, -0.49)

C#CCCC(=O)C[C@H](O)Cl

C1: at (-1.85, 2.48, 3.05)
C2: at (-1.38, 1.50, 2.54)
C3: at (-0.81, 0.32, 1.89)
C4: at (-0.57, 0.57, 0.41)
C5: at (0.01, -0.62, -0.30)
O6: at (0.31, -1.64, 0.29)
C7: at (0.22, -0.51, -1.79)
C8: at (1.60, -1.01, -2.20)
O9: at (1.83, -2.32, -1.88)
Cl10: at (2.82, 0.10, -1.40)
H11: at (-2.27, 3.34, 3.51)
H12: at (0.13, 0.05, 2.37)
H13: at (-1.47, -0.53, 2.02)
H14: at (0.12, 1.40, 0.25)
H15: at (-1.50, 0.85, -0.10)
H16: at (-0.52, -1.14, -2.29)
H17: at (0.08, 0.51, -2.13)
H18: at (1.78, -0.87, -3.26)
H19: at (1.47, -2.47, -1.00)

C=CCC/N=C(\CC(C)=O)OC

C1: at (-0.10, 3.80, -0.42)
C2: at (-0.47, 2.74, 0.29)
C3: at (-1.71, 1.94, 0.03)
C4: at (-1.40, 0.50, -0.40)
N5: at (-0.74, -0.21, 0.68)
C6: at (0.44, -0.63, 0.53)
C7: at (1.34, -0.52, -0.68)
C8: at (0.96, -1.51, -1.77)
C9: at (0.79, -2.94, -1.35)
O10: at (0.80, -1.14, -2.91)
O11: at (1.07, -1.31, 1.52)
C12: at (0.30, -1.53, 2.70)
H13: at (-0.71, 4.17, -1.23)
H14: at (0.81, 4.34, -0.19)
H15: at (0.16, 2.40, 1.10)
H16: at (-2.32, 1.89, 0.94)
H17: at (-2.30, 2.42, -0.75)
H18: at (-0.82, 0.52, -1.32)
H19: at (-2.33, -0.01, -0.61)
H20: at (2.36, -0.74, -0.36)
H21: at (1.31, 0.49, -1.10)
H22: at (0.65, -3.57, -2.23)
H23: at (-0.08, -3.03, -0.70)
H24: at (1.65, -3.28, -0.78)
H25: at (0.94, -2.10, 3.36)
H26: at (0.02, -0.59, 3.15)
H27: at (-0.61, -2.09, 2.46)